Computed conformers (isolated molecules, atoms numbered as in the SMILES, hydrogens last, ±0.4 kJ/mol)

C=C(C)CC=C=CF

{"conformer": "1", "shape": "C1-C2-C4-C5 -111°; C2-C4-C5-C6 -119°", "relative_energy_kj_per_mol": 0.0}
{"conformer": "2", "shape": "C1-C2-C4-C5 9°; C2-C4-C5-C6 -119°", "relative_energy_kj_per_mol": 0.9}
{"conformer": "3", "shape": "C1-C2-C4-C5 107°; C2-C4-C5-C6 -12°", "relative_energy_kj_per_mol": 2.2}
{"conformer": "4", "shape": "C1-C2-C4-C5 116°; C2-C4-C5-C6 -117°", "relative_energy_kj_per_mol": 3.0}

O=C(F)CCC(=O)c1ccc([N+](=O)[O-])cc1

{"conformer": "1", "shape": "O1-C2-C4-C5 -12°; C2-C4-C5-C6 -68°; C4-C5-C6-O7 -7°; C5-C6-C8-C9 -177°; C10-C11-N12-O13 0°", "relative_energy_kj_per_mol": 0.0}
{"conformer": "2", "shape": "O1-C2-C4-C5 0°; C2-C4-C5-C6 -180°; C4-C5-C6-O7 1°; C5-C6-C8-C9 0°; C10-C11-N12-O13 179°", "relative_energy_kj_per_mol": 1.9}
{"conformer": "3", "shape": "O1-C2-C4-C5 0°; C2-C4-C5-C6 -69°; C4-C5-C6-O7 -36°; C5-C6-C8-C9 152°; C10-C11-N12-O13 -1°", "relative_energy_kj_per_mol": 4.4}